Distorted molecules: calculated forces (meV/Å, ±9) and positions (Å); atoms in the order of the SMILES, hydrogens last

CS/C=C\C=C\C(F)F

Energy above the relaxed shape: 1279 meV

17
forces, positions
C -19 -40 -20 -1.677 -1.625 2.997
S 41 39 -69 -0.739 -0.438 2.021
C 164 385 214 -0.809 -1.226 0.468
C -1453 -3114 -1401 -0.260 -0.751 -0.664
C -110 3960 9947 0.451 0.376 -0.936
C 1928 999 -5693 1.016 0.962 -1.886
C -27 77 252 1.758 2.243 -1.918
F -116 -58 28 3.029 2.047 -2.369
F 0 -132 62 1.177 3.110 -2.795
H 6 2 18 -2.691 -1.718 2.616
H 4 4 -22 -1.712 -1.237 4.012
H -4 4 6 -1.184 -2.593 3.004
H 45 45 -67 -1.346 -2.167 0.454
H -395 -675 41 -0.373 -1.333 -1.568
H -378 -1786 -2702 0.589 1.073 0.157
H 337 312 -632 0.934 0.429 -2.826
H -25 -23 37 1.815 2.731 -0.946

O=P(O)(O)CC1CC1

Energy above the relaxed shape: 4390 meV

17
forces, positions
O -568 1654 -1437 -0.925 2.255 -0.492
P -15160 -929 8688 0.112 1.693 0.334
O 13831 1056 -6001 1.404 1.775 -0.089
O -225 3016 -2046 0.159 2.195 1.939
C -1774 -4483 2168 -0.433 0.107 0.809
C 570 6227 -1429 -0.696 -0.877 -0.344
C 2951 -6252 5537 -0.496 -2.212 -0.463
C 2996 827 -2302 0.553 -1.363 -1.072
H 581 -234 571 1.426 2.041 -1.031
H 487 -2612 229 -0.016 3.210 1.927
H -1556 328 -785 0.422 -0.329 1.466
H 3283 1085 -1450 -1.516 0.021 1.462
H -998 1195 21 -1.368 -0.593 -1.116
H 313 -366 -153 -1.222 -2.806 -0.987
H -1481 630 -3658 -0.066 -2.671 0.700
H -1920 -1189 -346 1.555 -1.076 -0.567
H -1329 48 2395 0.795 -1.338 -2.230

O=C[C@@H]1CCC=C1B(O)O

Energy above the relaxed shape: 4740 meV

19
forces, positions
O 607 4147 2096 0.176 -2.793 -1.285
C 2372 -11005 1735 0.428 -1.734 -0.611
C -3847 3743 -3937 0.256 -0.432 -0.866
C -5732 7159 804 1.550 0.324 -1.044
C 1597 -8776 -1568 1.660 1.161 0.387
C -4391 -1979 1040 0.354 1.016 0.948
C 7738 5559 1629 -0.556 0.078 0.265
B -3956 -5107 -1379 -1.940 -0.034 0.564
O -2396 1600 2167 -2.627 0.533 1.489
O 14641 1483 -3991 -2.676 -1.111 0.013
H -1151 208 -2183 0.999 -1.911 0.473
H 1327 45 620 -0.467 -0.385 -1.759
H 3900 -2481 -1305 2.305 -0.178 -1.416
H 1213 -2112 1946 1.218 1.183 -1.879
H 2128 6016 -807 2.038 2.027 0.241
H -1620 1205 275 2.524 0.520 0.848
H 187 -683 -1600 0.098 1.529 1.940
H 706 1542 962 -2.244 1.284 1.869
H -13321 -563 3498 -3.458 -1.154 0.205